## Isomers (computed, gas phase, 298.15 K)

### C17H24F4N2 (±0.3 kcal/mol)

{"isomer": "CN[C@H]1CCC[C@@H]([C@H](CC(F)F)c2ccc(C)c(C(F)F)c2)N1", "relative_enthalpy_kcal_per_mol": 0.0}
{"isomer": "CN[C@H]1CCC[C@H]([C@H](CC(F)F)c2ccc(C)c(C(F)F)c2)N1", "relative_enthalpy_kcal_per_mol": 1.0}
{"isomer": "CN[C@H]1CCC[C@H]([C@@H](CC(F)F)c2ccc(C)c(C(F)F)c2)N1", "relative_enthalpy_kcal_per_mol": 2.1}
{"isomer": "CN[C@H]1CCC[C@@H]([C@@H](CC(F)F)c2ccc(C)c(C(F)F)c2)N1", "relative_enthalpy_kcal_per_mol": 3.3}

### C15H21ClN2 (±0.8 kcal/mol)

{"isomer": "Clc1cccc(CN[C@H]2CC[C@H]3CCNC[C@@H]32)c1", "relative_enthalpy_kcal_per_mol": 0.0}
{"isomer": "CN(C)c1cccc(/C=C(/Cl)C2CCNCC2)c1", "relative_enthalpy_kcal_per_mol": 14.2}

### C6H10F3O2P (±0.2 kcal/mol)

{"isomer": "CP(C)/C=C/[C@H](O)OC(F)(F)F", "relative_enthalpy_kcal_per_mol": 0.0}
{"isomer": "CP(C)/C=C\\[C@H](O)OC(F)(F)F", "relative_enthalpy_kcal_per_mol": 0.5}

### C9H15Cl (±0.5 kcal/mol)

{"isomer": "C=C[C@H]1CC[C@H](C)C[C@@H]1Cl", "relative_enthalpy_kcal_per_mol": 0.0}
{"isomer": "Cl[C@H]1CCC[C@@H](C2CC2)C1", "relative_enthalpy_kcal_per_mol": 6.9}
{"isomer": "Cl[C@H]1CCCC[C@H]1C1CC1", "relative_enthalpy_kcal_per_mol": 7.4}
{"isomer": "C=C(C)CC[C@H](Cl)C(=C)C", "relative_enthalpy_kcal_per_mol": 16.5}
{"isomer": "C=C(/C=C/CCl)C(C)(C)C", "relative_enthalpy_kcal_per_mol": 18.6}
{"isomer": "C=CC[C@H](Cl)CCC(=C)C", "relative_enthalpy_kcal_per_mol": 19.6}
{"isomer": "C=C[C@H](CC)C[C@H](Cl)C=C", "relative_enthalpy_kcal_per_mol": 22.6}
{"isomer": "CC#CCC[C@H](Cl)C(C)C", "relative_enthalpy_kcal_per_mol": 26.9}

### C8H16O4S2 (±0.2 kcal/mol)

{"isomer": "CS(=O)(=O)[C@H]1CCC[C@H](S(C)(=O)=O)C1", "relative_enthalpy_kcal_per_mol": 0.0}
{"isomer": "CS(=O)(=O)[C@H]1CCC[C@@H](S(C)(=O)=O)C1", "relative_enthalpy_kcal_per_mol": 0.0}

### C11H13N5O4S2 (±0.9 kcal/mol)

{"isomer": "COC(=O)CSC[C@H](c1nnsn1)[C@H]1[C@@H](C(=O)O)CN1C#N", "relative_enthalpy_kcal_per_mol": 0.0}
{"isomer": "Cc1ccccc1NS(=O)(=O)c1nnc(S(C)(=O)=O)nc1N", "relative_enthalpy_kcal_per_mol": 1.6}

### C8H10O (±0.19 kcal/mol)

{"isomer": "C#C[C@H]1CC[C@H](C=O)C1", "relative_enthalpy_kcal_per_mol": 0.0}
{"isomer": "C#C[C@H]1CC[C@@H](C=O)C1", "relative_enthalpy_kcal_per_mol": 0.3}

### C4H7BN2O4S (±0.5 kcal/mol)

{"isomer": "NS(=O)(=O)c1cccn1B(O)O", "relative_enthalpy_kcal_per_mol": 0.0}
{"isomer": "CS(=O)(=O)c1c[nH]c(B(O)O)n1", "relative_enthalpy_kcal_per_mol": 14.0}
{"isomer": "COc1nsc(OCB(O)O)n1", "relative_enthalpy_kcal_per_mol": 25.9}
{"isomer": "CS(=O)(=O)c1cc(B(O)O)n[nH]1", "relative_enthalpy_kcal_per_mol": 29.8}